**Conformers, calculated (isolated molecules, atoms numbered as in the SMILES, hydrogens last, from a machine-learned potential, ±0.1 kcal/mol)**

CSSCB(O)O

conformer: shape | energy above the lowest (kcal/mol)
1: C1-S2-S3-C4 84°; S2-S3-C4-B5 65°; S3-C4-B5-O6 23°; C4-B5-O6-H13 -5°; C4-B5-O7-H14 -178° | 0.00
2: C1-S2-S3-C4 95°; S2-S3-C4-B5 -60°; S3-C4-B5-O6 81°; C4-B5-O6-H13 -5°; C4-B5-O7-H14 -1° | 3.17
3: C1-S2-S3-C4 -85°; S2-S3-C4-B5 -177°; S3-C4-B5-O6 163°; C4-B5-O6-H13 -2°; C4-B5-O7-H14 -180° | 3.21

14
CSSCB(O)O conformer 1, 0.00 kcal/mol
C -0.6636 -2.4313 -0.9989
S -1.2709 -1.3613 0.3248
S 0.4463 -0.8985 1.3134
C 1.0899 0.4945 0.3451
B 0.1661 1.7791 0.3837
O -0.7194 2.0212 1.3850
O 0.3154 2.6953 -0.6094
H -0.1540 -3.2934 -0.5794
H -0.0017 -1.8837 -1.6644
H -1.5412 -2.7568 -1.5551
H 1.3072 0.1689 -0.6711
H 2.0530 0.7306 0.8093
H -0.7655 1.2836 2.0006
H -0.2616 3.4519 -0.4836

14
CSSCB(O)O conformer 2, 3.17 kcal/mol
C 1.0212 1.6784 -1.2169
S 2.0066 0.5097 -0.2471
S 1.0082 0.4119 1.5221
C -0.0722 -1.0549 1.3486
B -1.0796 -0.9063 0.1359
O -0.6976 -1.1682 -1.1421
O -2.3656 -0.4874 0.2860
H 0.9475 2.6224 -0.6859
H 0.0369 1.2740 -1.4305
H 1.5657 1.8263 -2.1487
H -0.5799 -1.1045 2.3146
H 0.5686 -1.9325 1.2706
H 0.2404 -1.3618 -1.2016
H -2.6001 -0.3070 1.1950

14
CSSCB(O)O conformer 3, 3.21 kcal/mol
C -1.3951 -0.1246 -2.6758
S -0.1027 1.0805 -2.2932
S 1.0411 0.0754 -0.9471
C 0.1947 0.4087 0.6201
B 0.9689 -0.2190 1.8478
O 0.7287 0.1720 3.1347
O 1.8862 -1.1933 1.6330
H -2.0296 0.3305 -3.4348
H -1.9926 -0.3426 -1.7943
H -0.9518 -1.0358 -3.0659
H -0.8112 -0.0169 0.5808
H 0.0889 1.4881 0.7347
H 0.0858 0.8762 3.2110
H 2.2886 -1.4992 2.4489

CSSCBr

1: C1-S2-S3-C4 93°; S2-S3-C4-Br5 -74° | 0.00
2: C1-S2-S3-C4 -85°; S2-S3-C4-Br5 -70° | 1.18
3: C1-S2-S3-C4 -86°; S2-S3-C4-Br5 177° | 1.53

10
CSSCBr conformer 1, 0.00 kcal/mol
C -1.6968 0.4761 0.6755
S -1.0939 0.4274 -1.0303
S 0.8349 1.0295 -0.8482
C 1.7297 -0.5066 -0.6678
Br 1.5517 -1.3751 1.0702
H -1.2340 -0.3038 1.2703
H -2.7713 0.3107 0.6126
H -1.5043 1.4539 1.1068
H 2.7848 -0.2785 -0.7891
H 1.3991 -1.2336 -1.4001

10
CSSCBr conformer 2, 1.18 kcal/mol
C 0.0177 0.2018 -1.8771
S -1.3095 0.4832 -0.6816
S -0.2997 1.2314 0.9101
C 0.2585 -0.2399 1.7644
Br -1.1502 -1.2577 2.6343
H 0.5375 1.1310 -2.0897
H 0.7140 -0.5493 -1.5139
H -0.4635 -0.1656 -2.7823
H 0.7585 -0.9253 1.0895
H 0.9367 0.0903 2.5463

10
CSSCBr conformer 3, 1.53 kcal/mol
C 0.8341 0.3715 1.6710
S -0.3645 -0.9210 1.2653
S 0.1270 -1.3856 -0.6497
C -0.8479 -0.1483 -1.5353
Br -0.4608 -0.3345 -3.4214
H 1.8454 -0.0104 1.5703
H 0.6933 1.2435 1.0383
H 0.6458 0.6462 2.7079
H -1.9093 -0.3184 -1.3999
H -0.5631 0.8571 -1.2465

CSSCC(=O)O

1: C1-S2-S3-C4 88°; S2-S3-C4-C5 -81°; S3-C4-C5-O6 92°; C4-C5-O7-H13 177° | 0.00
2: C1-S2-S3-C4 96°; S2-S3-C4-C5 -75°; S3-C4-C5-O6 2°; C4-C5-O7-H13 -180° | 0.36
3: C1-S2-S3-C4 -76°; S2-S3-C4-C5 -42°; S3-C4-C5-O6 112°; C4-C5-O7-H13 178° | 0.88
4: C1-S2-S3-C4 -86°; S2-S3-C4-C5 -64°; S3-C4-C5-O6 -30°; C4-C5-O7-H13 178° | 1.71
5: C1-S2-S3-C4 -86°; S2-S3-C4-C5 -178°; S3-C4-C5-O6 -1°; C4-C5-O7-H13 -180° | 1.88

13
CSSCC(=O)O conformer 1, 0.00 kcal/mol
C 1.6848 -0.3798 1.4581
S 1.8686 1.0999 0.4337
S 1.0669 0.5575 -1.3476
C -0.7027 0.9570 -1.1671
C -1.4153 -0.1321 -0.4216
O -1.5913 -0.1602 0.7688
O -1.8166 -1.1189 -1.2452
H 2.1185 -1.2367 0.9509
H 0.6407 -0.5519 1.6975
H 2.2443 -0.1769 2.3703
H -0.7956 1.8968 -0.6326
H -1.0902 1.0440 -2.1801
H -2.2119 -1.7987 -0.6850

13
CSSCC(=O)O conformer 2, 0.36 kcal/mol
C 0.0521 1.8411 -1.5593
S -1.1574 0.5087 -1.7448
S -0.0671 -1.1756 -1.4305
C -0.3491 -1.5412 0.3100
C 0.3708 -0.6536 1.2949
O 1.0793 0.2823 1.0468
O 0.1066 -1.0585 2.5542
H 0.8548 1.7145 -2.2793
H -0.4922 2.7588 -1.7793
H 0.4462 1.8640 -0.5501
H -0.0163 -2.5688 0.4683
H -1.4149 -1.5124 0.5300
H 0.5872 -0.4592 3.1391

13
CSSCC(=O)O conformer 3, 0.88 kcal/mol
C 1.2050 1.5260 -1.3496
S 1.2739 -0.2754 -1.2321
S -0.6740 -0.8131 -1.3823
C -1.3523 -0.4177 0.2626
C -0.4295 -0.8207 1.3762
O 0.1445 -0.0420 2.0907
O -0.3086 -2.1537 1.4860
H 0.6713 1.8229 -2.2478
H 2.2376 1.8669 -1.4051
H 0.7377 1.9469 -0.4631
H -2.2866 -0.9752 0.3218
H -1.5459 0.6466 0.3476
H 0.3269 -2.3115 2.1951

13
CSSCC(=O)O conformer 4, 1.71 kcal/mol
C -0.7047 -1.4059 -2.0067
S -1.5788 -0.8270 -0.5330
S -1.1521 1.1583 -0.5306
C 0.4306 1.1916 0.3314
C 0.3478 0.7173 1.7641
O -0.5985 0.8117 2.4921
O 1.5268 0.1832 2.1488
H -1.0691 -0.8885 -2.8890
H -0.9201 -2.4703 -2.0898
H 0.3678 -1.2662 -1.9008
H 0.7459 2.2374 0.3421
H 1.1838 0.6211 -0.2056
H 1.4208 -0.0627 3.0769

CSSCC(C)(C)C

1: C1-S2-S3-C4 -88°; S2-S3-C4-C5 -93°; S3-C4-C5-C6 61° | 0.00
2: C1-S2-S3-C4 104°; S2-S3-C4-C5 -79°; S3-C4-C5-C6 -45° | 2.10

CSSCC(F)(F)F

1: C1-S2-S3-C4 -94°; S2-S3-C4-C5 91°; S3-C4-C5-F6 177° | 0.00
2: C1-S2-S3-C4 89°; S2-S3-C4-C5 86°; S3-C4-C5-F6 180° | 0.86
3: C1-S2-S3-C4 86°; S2-S3-C4-C5 -179°; S3-C4-C5-F6 -180° | 1.95

13
CSSCC(F)(F)F conformer 1, 0.00 kcal/mol
C -0.6261 -1.5863 1.6516
S 0.7715 -1.9039 0.5497
S 1.6599 -0.0909 0.3466
C 0.9322 0.6060 -1.1567
C -0.3057 1.4360 -0.9345
F -0.7269 1.9539 -2.0963
F -1.3178 0.7198 -0.4340
F -0.0857 2.4542 -0.1010
H -0.2886 -1.0362 2.5249
H -0.9838 -2.5679 1.9596
H -1.4164 -1.0481 1.1409
H 0.7007 -0.1941 -1.8553
H 1.6868 1.2576 -1.5956

13
CSSCC(F)(F)F conformer 2, 0.86 kcal/mol
C 1.3062 -2.2035 -0.7029
S 1.7546 -0.4739 -0.4294
S 0.2119 0.5075 -1.3127
C -1.0022 0.6598 0.0197
C -0.7920 1.8677 0.8996
F -1.7336 1.9042 1.8546
F 0.3924 1.8579 1.5090
F -0.8831 3.0062 0.2090
H 1.1743 -2.3960 -1.7632
H 0.4048 -2.4630 -0.1539
H 2.1396 -2.7934 -0.3239
H -0.9913 -0.2324 0.6403
H -1.9815 0.7589 -0.4463

13
CSSCC(F)(F)F conformer 3, 1.95 kcal/mol
C -2.6325 -0.4486 0.0702
S -1.4265 -1.5777 -0.6639
S 0.0111 -0.3095 -1.3258
C 1.0196 -0.1459 0.1793
C 2.1772 0.7925 -0.0461
F 2.9100 0.8975 1.0686
F 2.9867 0.3662 -1.0181
F 1.7703 2.0221 -0.3726
H -3.4539 -1.0710 0.4227
H -2.9954 0.2493 -0.6780
H -2.2019 0.0865 0.9124
H 1.4167 -1.1178 0.4601
H 0.4185 0.2564 0.9913

CSSCC=O

1: C1-S2-S3-C4 -90°; S2-S3-C4-C5 72°; S3-C4-C5-O6 -115° | 0.00
2: C1-S2-S3-C4 82°; S2-S3-C4-C5 58°; S3-C4-C5-O6 -126° | 0.29
3: C1-S2-S3-C4 -86°; S2-S3-C4-C5 -77°; S3-C4-C5-O6 -131° | 1.10
4: C1-S2-S3-C4 -95°; S2-S3-C4-C5 78°; S3-C4-C5-O6 117° | 1.53
5: C1-S2-S3-C4 86°; S2-S3-C4-C5 179°; S3-C4-C5-O6 1° | 2.58

12
CSSCC=O conformer 1, 0.00 kcal/mol
C -1.6136 -1.0210 0.8185
S -0.0094 -1.8162 0.5610
S 1.3270 -0.3696 1.0516
C 1.6052 0.4908 -0.5281
C 0.3878 1.2962 -0.8727
O -0.3162 1.0717 -1.8265
H -1.7976 -0.2594 0.0673
H -2.3528 -1.8144 0.7176
H -1.6648 -0.6031 1.8192
H 2.4555 1.1493 -0.3391
H 1.8382 -0.2237 -1.3124
H 0.1406 2.0993 -0.1563

12
CSSCC=O conformer 2, 0.29 kcal/mol
C 1.2087 -1.7287 -0.8164
S 1.2679 0.0503 -1.1292
S -0.6990 0.5190 -1.3255
C -1.2462 0.6816 0.3979
C -0.4447 1.7325 1.1157
O 0.1320 1.5297 2.1540
H 2.2438 -2.0622 -0.7661
H 0.6979 -2.2357 -1.6296
H 0.7206 -1.9366 0.1318
H -1.1903 -0.2655 0.9289
H -2.2886 1.0014 0.3244
H -0.4022 2.7142 0.6140

12
CSSCC=O conformer 3, 1.10 kcal/mol
C -2.0367 -1.1012 -0.5486
S -1.4676 0.6125 -0.6301
S 0.4221 0.3968 -1.3460
C 1.3857 0.1106 0.1686
C 1.6079 1.4042 0.9074
O 2.6895 1.7621 1.3020
H -1.4289 -1.6781 0.1436
H -3.0614 -1.0650 -0.1821
H -2.0151 -1.5505 -1.5366
H 0.8519 -0.6036 0.7955
H 2.3447 -0.3124 -0.1264
H 0.7079 2.0245 1.0529

12
CSSCC=O conformer 4, 1.53 kcal/mol
C 1.6890 -1.3602 0.1741
S 1.8543 0.4360 0.0340
S 0.3271 1.1445 1.1703
C -1.0138 1.4360 -0.0280
C -1.6907 0.1507 -0.4097
O -2.8504 -0.0881 -0.1813
H 0.8277 -1.7273 -0.3764
H 2.5991 -1.7773 -0.2543
H 1.6185 -1.6440 1.2195
H -1.7281 2.0942 0.4644
H -0.5853 1.9272 -0.9003
H -1.0476 -0.5917 -0.9123